## Computed geometry of CCOc1cc(C(=O)c2nsc(S(N)(=O)=O)n2)sn1, C8H8N4O4S3 (gas phase, Å, at the energy minimum)

27
C8H8N4O4S3
N -3.37 5.06 2.07
H 3.53 -5.41 -3.05
C -0.41 1.09 -0.16
S -2.03 1.25 3.33
H 0.97 -0.04 -2.32
C -2.03 2.77 2.55
N -1.49 2.73 1.37
H 3.08 -3.89 -1.11
O -0.38 1.90 -1.06
H -2.72 5.37 1.36
O -3.69 3.82 4.17
H 2.52 -4.40 -4.08
H -4.21 4.63 1.72
S 0.21 -1.54 0.84
O -1.54 5.01 3.70
C 2.44 -3.91 -1.99
N -1.27 0.54 2.07
N 1.06 -2.56 -0.14
H 1.57 -4.53 -1.76
C 0.84 -0.65 -1.44
C 3.17 -4.39 -3.21
S -2.67 4.26 3.28
H 4.03 -3.76 -3.43
C 0.18 -0.26 -0.30
C -1.07 1.45 1.14
O 1.99 -2.57 -2.27
C 1.32 -1.98 -1.29

Rotational constants (GHz): 1.162, 0.104, 0.097